**Computed reaction enthalpies from bond strengths (isolated molecules, 298.15 K, bond dissociation enthalpies in kJ/mol, machine-learned potential, ±2 kJ/mol)**

C#CCC(C)S(C)(=O)=O + N → CC(N)S(C)(=O)=O + C#CC: ΔH 22.1 kJ/mol
  broken: C-C in C#CCC(C)S(C)(=O)=O 328.4, N-H in N 448.6
  formed: C-N in CC(N)S(C)(=O)=O 372.0, C-H in C#CC 382.9

C=CC(C)CBr + ClCl → Cl + C=CC(CCl)CBr: ΔH -119.0 kJ/mol
  broken: H-C in C=CC(C)CBr 427.6, Cl-Cl in ClCl 242.0
  formed: H-Cl in Cl 431.1, C-Cl in C=CC(CCl)CBr 357.5

C=CC(C)CC(=O)O + Br → C=CC(C)(Br)CC(=O)O + [H][H]: ΔH 52.2 kJ/mol
  broken: C-H in C=CC(C)CC(=O)O 351.6, Br-H in Br 364.7
  formed: C-Br in C=CC(C)(Br)CC(=O)O 228.7, H-H in [H][H] 435.4